## Dissociation curves, calculated (gas phase, molecules kept rigid in the shapes that they have in contact, zero with the same shapes far apart, machine-learned potential, ±0.4 kJ/mol)

### O=COCC[SiH3] and NC=O, Si···O

distance (Å)	energy (kJ/mol)
2.74	-29.5
2.94	-36.9
3.14	-38.8
3.34	-37.5
3.54	-34.5
3.84	-28.8
4.14	-23.0
4.64	-15.1
5.14	-9.7
6.14	-4.0
7.14	-1.7
9.14	-0.4

### O=CC[C@@H](O)Br and CC(=O)O, Br···H

distance (Å)	energy (kJ/mol)
2.00	-16.7
2.20	-47.9
2.40	-54.7
2.60	-51.1
2.80	-43.9
3.10	-32.6
3.40	-23.4
3.90	-13.3
4.40	-7.8
5.40	-3.0
6.40	-1.3
8.40	-0.4

### C[S@@](=O)/C=C/O and CC, C···C

distance (Å)	energy (kJ/mol)
3.30	-6.0
3.50	-9.5
3.70	-10.3
3.90	-9.9
4.10	-8.8
4.40	-6.9
4.70	-5.2
5.20	-3.1
5.70	-1.9
6.70	-0.7
7.70	-0.3
9.70	-0.1

### CS[C@@H](C)N and CC=O, S···C

distance (Å)	energy (kJ/mol)
2.89	-11.7
3.09	-20.0
3.29	-21.9
3.49	-20.8
3.69	-18.3
3.99	-14.3
4.29	-10.8
4.79	-6.7
5.29	-4.1
6.29	-1.8
7.29	-0.9
9.29	-0.3